Calculated bonds broken and formed (isolated molecules, 298.15 K, bond dissociation enthalpies in kJ/mol, ±2 kJ/mol):

C=CCSC(=O)CCCO + ClCl -> OCCCl + C=CCSC(=O)CCl
Broken: C-C in C=CCSC(=O)CCCO 359, Cl-Cl in ClCl 242
Formed: C-Cl in OCCCl 360, C-Cl in C=CCSC(=O)CCl 312
ΔH = 601 - 672 = -71 kJ/mol

C=CCSC(C)=O + C -> C=CC + CSC(C)=O
Broken: C-C in C=CCSC(C)=O 396, C-H in C 438
Formed: C-C in C=CC 423, C-H in CSC(C)=O 400
ΔH = 834 - 823 = 11 kJ/mol